# Deprotonation enthalpies of CC(=O)CN(C)N=O (computed, gas phase, 298.15 K, ±1.9 kJ/mol)

ion formed: atom | deprotonation enthalpy (kJ/mol)
CC(=O)[CH-]N(C)N=O: C | 1451
[CH2-]C(=O)CN(C)N=O: C | 1482